**Conformers, computed (gas phase, atoms numbered as in the SMILES, hydrogens last, ±0.004 eV)**

FC(F)(F)/C=C/C=N\CCl:

conformer	shape	ΔE (eV)
1	F1-C2-C5-C6 -121°; C5-C6-C7-N8 -177°; C7-N8-C9-Cl10 -73°	0.000
2	F1-C2-C5-C6 -120°; C5-C6-C7-N8 -180°; C7-N8-C9-Cl10 -180°	0.055
3	F1-C2-C5-C6 1°; C5-C6-C7-N8 46°; C7-N8-C9-Cl10 -98°	0.107
4	F1-C2-C5-C6 125°; C5-C6-C7-N8 44°; C7-N8-C9-Cl10 144°	0.163
5	F1-C2-C5-C6 2°; C5-C6-C7-N8 -80°; C7-N8-C9-Cl10 -62°	0.189

FC(F)(F)/C=C\C=N/CCl:

conformer	shape	ΔE (eV)
1	F1-C2-C5-C6 -61°; C5-C6-C7-N8 -178°; C7-N8-C9-Cl10 -73°	0.000
2	F1-C2-C5-C6 58°; C5-C6-C7-N8 -179°; C7-N8-C9-Cl10 178°	0.060

FC(F)(F)/C=C\C=N\CCl:

conformer	shape	ΔE (eV)
1	F1-C2-C5-C6 -179°; C5-C6-C7-N8 179°; C7-N8-C9-Cl10 -117°	0.000
2	F1-C2-C5-C6 180°; C5-C6-C7-N8 -180°; C7-N8-C9-Cl10 -178°	0.082
3	F1-C2-C5-C6 -35°; C5-C6-C7-N8 -41°; C7-N8-C9-Cl10 118°	0.204

N#Cc1cncc(CO)c1:

conformer	shape	ΔE (eV)
1	C6-C7-C8-O9 -135°; C7-C8-O9-H15 64°	0.000
2	C6-C7-C8-O9 180°; C7-C8-O9-H15 179°	0.005
3	C6-C7-C8-O9 -1°; C7-C8-O9-H15 -180°	0.030

CSc1ncc(NN)c2ccccc12:

conformer	shape	ΔE (eV)
1	C1-S2-C3-N4 -1°; C5-C6-N7-N8 -16°; C6-N7-N8-H20 -36°	0.000
2	C1-S2-C3-N4 0°; C5-C6-N7-N8 -10°; C6-N7-N8-H20 152°	0.058
3	C1-S2-C3-N4 1°; C5-C6-N7-N8 117°; C6-N7-N8-H20 -81°	0.085

C=C[C@H](O/C=C/C(=O)O)c1ccco1:

conformer	shape	ΔE (eV)
1	C1-C2-C3-O4 130°; C2-C3-O4-C5 164°; C3-O4-C5-C6 1°; C5-C6-C7-O8 0°; C6-C7-O9-H21 180°	0.000
2	C1-C2-C3-O4 -125°; C2-C3-O4-C5 167°; C3-O4-C5-C6 1°; C5-C6-C7-O8 0°; C6-C7-O9-H21 180°	0.009